Tautomers (calculated, gas phase, 298.15 K, ±0.014 eV):

{"tautomer_a": "C[N+]([O-])=C[N+](=O)[O-]", "tautomer_b": "C[N+]([O-])=C=[N+]([O-])O", "delta_h_a_to_b_ev": 1.739, "delta_g_a_to_b_ev": 1.713}
{"tautomer_a": "CC(=O)CC=[N+]=[N-]", "tautomer_b": "C=C(O)CC=[N+]=[N-]", "delta_h_a_to_b_ev": 0.499, "delta_g_a_to_b_ev": 0.538}
{"tautomer_a": "CC(=O)CC=[N+]=[N-]", "tautomer_b": "C=C(O)C=C[NH+]=[N-]", "delta_h_a_to_b_ev": 1.621, "delta_g_a_to_b_ev": 1.684}
{"tautomer_a": "CC(=O)CC=[N+]=[N-]", "tautomer_b": "CC(=O)C=C[NH+]=[N-]", "delta_h_a_to_b_ev": 1.227, "delta_g_a_to_b_ev": 1.276}
{"tautomer_a": "CC(=O)CC=[N+]=[N-]", "tautomer_b": "CC(O)=CC=[N+]=[N-]", "delta_h_a_to_b_ev": 0.241, "delta_g_a_to_b_ev": 0.271}
{"tautomer_a": "Cc1ccc(C=[N+]=[N-])cc1", "tautomer_b": "C=c1ccc(=C[NH+]=[N-])cc1", "delta_h_a_to_b_ev": 2.275, "delta_g_a_to_b_ev": 2.310}
{"tautomer_a": "[N-]=[N+]=CCC(=O)O", "tautomer_b": "[N-]=[N+]=CC=C(O)O", "delta_h_a_to_b_ev": 0.918, "delta_g_a_to_b_ev": 0.892}
{"tautomer_a": "[N-]=[N+]=C[N+](=O)[O-]", "tautomer_b": "[N-]=[N+]=C=[N+]([O-])O", "delta_h_a_to_b_ev": 0.962, "delta_g_a_to_b_ev": 0.967}